## Tautomers, calculated (isolated molecules, 298.15 K, ±0.4 kcal/mol)

tautomer A: tautomer B; ΔH (A to B) (kcal/mol); ΔG (A to B) (kcal/mol); B at equilibrium (%)
- C=C(O)NCOC(=O)O: CC(=O)NCOC(=O)O; -21.3; -22.6; >99
- CC(O)=NCOC(=O)O: CC(=O)NCOC(=O)O; -10.9; -12.6; >99